## Deprotonation enthalpies (calculated, gas phase, 298.15 K, ±1.9 kJ/mol)

### N#CCC(N)CN

ion formed	atom	deprotonation enthalpy (kJ/mol)
N#C[CH-]C(N)CN	C	1540.8
N#CCC([NH-])CN	N	1574.7
N#CCC(N)C[NH-]	N	1591.2

### O=S(=O)(CF)NCCl

ion formed	atom	deprotonation enthalpy (kJ/mol)
O=S(=O)(CF)[N-]CCl	N	1382.9
O=S(=O)([CH-]F)NCCl	C	1511.0

### C=Cc1cocc1CO

ion formed	atom	deprotonation enthalpy (kJ/mol)
C=Cc1cocc1C[O-]	O	1542.2

### CCC1CC(CN)CO1

ion formed	atom	deprotonation enthalpy (kJ/mol)
CCC1CC(C[NH-])CO1	N	1637.7

### CCNCC(N)=O

ion formed	atom	deprotonation enthalpy (kJ/mol)
CCNCC([NH-])=O	N	1503.4
CC[N-]CC(N)=O	N	1573.4
CCN[CH-]C(N)=O	C	1575.0